## Geometry (computed, gas phase, Å, at the energy minimum)

17
C5H9BrO2
H -0.88 -1.32 -2.40
C 0.03 -0.43 -0.73
Br -0.61 1.49 2.99
H 1.09 -1.89 0.45
H 2.09 -0.99 -0.67
H 1.00 -2.25 -1.28
C -0.76 0.23 1.52
H -0.26 2.16 -0.95
O -0.73 1.82 -0.19
C 1.11 -1.45 -0.55
H 1.30 1.68 1.29
H -1.66 0.25 -1.79
O 1.32 1.06 0.56
H -1.81 0.12 1.30
C -0.01 0.71 0.28
H -0.34 -0.71 1.88
C -0.89 -0.50 -1.69

Structure: C=C(C)C(O)(O)CBr

22
C7H12O3
C 0.44 -1.25 1.09
C -0.48 2.88 -1.36
H 0.54 3.25 -1.48
O -1.12 -1.33 -0.65
O -1.26 0.86 -2.33
O -1.35 0.38 0.88
C -0.52 1.39 -1.53
C 1.21 -2.37 0.46
H 1.08 0.01 -1.28
H 1.18 -1.53 3.04
H -0.78 3.12 -0.33
H 0.96 1.19 0.03
H -0.02 -0.14 2.83
C 0.39 0.57 -0.65
H -1.15 3.36 -2.07
C -0.44 -0.43 0.17
H -1.97 -0.21 1.32
H 1.86 -2.85 1.19
H 0.53 -3.11 0.04
H -1.45 -0.83 -1.41
H 1.83 -2.01 -0.37
C 0.53 -0.96 2.39

Structure: C=C(C)C(O)(O)CC(C)=O

20
C6H10F2O2
H -0.70 -0.23 -2.23
C 0.05 -0.25 -0.46
H 1.74 -0.62 1.72
C 0.69 -0.70 1.99
H 0.58 -1.45 2.77
H -1.57 -2.38 -0.05
C 0.06 2.12 -1.35
C -0.98 -2.12 0.81
H 1.69 -1.11 -1.03
O 1.43 -0.21 -0.81
H -1.09 -2.71 1.71
O -0.69 -0.84 -1.49
C -0.14 -1.09 0.79
C -0.35 1.20 -0.23
H -1.43 1.26 -0.10
F -0.37 3.38 -1.08
H 0.38 0.26 2.40
H 1.13 2.15 -1.53
H 0.12 1.58 0.68
F -0.55 1.75 -2.52

Structure: C=C(C)C(O)(O)CC(F)F